## Enthalpies of homolysis, computed (gas phase, 298.15 K, machine-learned potential, ±2 kJ/mol)

### CSCC=NCS(C)(=O)=O

| bond | radicals formed | enthalpy of homolysis (kJ/mol) |
| --- | --- | --- |
| C-S | [CH2]N=CCSC + C[S](=O)=O | 254 |
| C-S | C[S] + [CH2]C=NCS(C)(=O)=O | 266 |
| C-S | CSCC=NC[S](=O)=O + methyl radical ([CH3]) | 306 |
| C-S | methyl radical ([CH3]) + CS(=O)(=O)CN=CC[S] | 319 |
| C-N | CSCC=[N] + [CH2]S(C)(=O)=O | 331 |
| C-H | CS[CH]C=NCS(C)(=O)=O + hydrogen atom ([H]) | 358 |
| C-C | [CH2]SC + [CH]=NCS(C)(=O)=O | 366 |
| C-H | CSCC=N[CH]S(C)(=O)=O + hydrogen atom ([H]) | 383 |
| C-H | [CH2]SCC=NCS(C)(=O)=O + hydrogen atom ([H]) | 400 |
| C-H | CSC[C]=NCS(C)(=O)=O + hydrogen atom ([H]) | 420 |
| C-H | [CH2]S(=O)(=O)CN=CCSC + hydrogen atom ([H]) | 438 |

### CSCN=CCBr

| bond | radicals formed | enthalpy of homolysis (kJ/mol) |
| --- | --- | --- |
| C-Br | [CH2]C=NCSC + bromine atom ([Br]) | 244 |
| C-S | C[S] + [CH2]N=CCBr | 252 |
| C-N | [CH2]SC + [N]=CCBr | 289 |
| C-S | methyl radical ([CH3]) + [S]CN=CCBr | 312 |
| C-H | CS[CH]N=CCBr + hydrogen atom ([H]) | 336 |
| C-H | CSCN=C[CH]Br + hydrogen atom ([H]) | 370 |
| C-C | [CH]=NCSC + [CH2]Br | 376 |
| C-H | [CH2]SCN=CCBr + hydrogen atom ([H]) | 396 |
| C-H | CSCN=[C]CBr + hydrogen atom ([H]) | 417 |